# Reaction enthalpies from bond strengths, calculated (isolated molecules, 298.15 K, bond dissociation enthalpies in kcal/mol, from a machine-learned potential, ±0.5 kcal/mol)

CCNC(=O)OCOC(C)=O + Cl (hydrogen chloride) → CCNC(=O)OCCl + CC(=O)O (acetic acid)
Broken: C-O in CCNC(=O)OCOC(C)=O 89.7, Cl-H in Cl (hydrogen chloride) 103.0
Formed: C-Cl in CCNC(=O)OCCl 81.1, O-H in CC(=O)O (acetic acid) 109.3
ΔH = 192.7 - 190.4 = 2.3 kcal/mol

CC(=O)OCOC(=O)CC=O + OO (hydrogen peroxide) → CC(=O)OCOO + O=CCC(=O)O
Broken: O-C in CC(=O)OCOC(=O)CC=O 97.1, O-O in OO (hydrogen peroxide) 50.1
Formed: O-O in CC(=O)OCOO 43.9, C-O in O=CCC(=O)O 109.4
ΔH = 147.2 - 153.3 = -6.1 kcal/mol

CCc1cscc1C(C)=O + OO (hydrogen peroxide) → CCO (ethanol) + CC(=O)c1cscc1O
Broken: C-C in CCc1cscc1C(C)=O 105.0, O-O in OO (hydrogen peroxide) 50.1
Formed: C-O in CCO (ethanol) 93.9, C-O in CC(=O)c1cscc1O 117.3
ΔH = 155.1 - 211.2 = -56.1 kcal/mol